## Calculated heats of reaction (isolated molecules, 298.15 K, ±4 kJ/mol)

| reaction | type | reaction enthalpy (kJ/mol) | Gibbs energy of reaction (kJ/mol) |
| --- | --- | --- | --- |
| CN(CC(F)(F)F)C(=O)CCc1ccccc1 + O ⇌ CNCC(F)(F)F + O=C(O)CCc1ccccc1 | hydrolysis of the C(=O)-N bond | 22.7 | 12.1 |
| CN(CC(F)(F)F)C(=O)CCc1ccccc1 + C ⇌ CC(F)(F)F + CN(C)C(=O)CCc1ccccc1 | exchange of groups with methane | 2.7 | -7.5 |
| NC(=O)COC(=S)Cc1ccncc1 + C ⇌ CC(=S)OCC(N)=O + Cc1ccncc1 | exchange of groups with methane | 10.0 | -7.1 |
| NC(=O)COC(=S)Cc1ccncc1 + ClCl ⇌ NC(=O)COC(=S)Cc1ccncc1Cl + Cl | chlorination of the aromatic ring | -120.9 | -117.9 |